Computed conformers (gas phase, atoms numbered as in the SMILES, hydrogens last, from a machine-learned potential, ±0.4 kJ/mol)

**O=[N+]([O-])C/C=C/CC(F)(F)F**

conformer: shape | ΔE (kJ/mol)
- 1: O1-N2-C4-C5 58°; N2-C4-C5-C6 118°; C5-C6-C7-C8 -119°; C6-C7-C8-F9 63° | 0.00
- 2: O1-N2-C4-C5 123°; N2-C4-C5-C6 -120°; C5-C6-C7-C8 -122°; C6-C7-C8-F9 61° | 1.51
- 3: O1-N2-C4-C5 88°; N2-C4-C5-C6 3°; C5-C6-C7-C8 -117°; C6-C7-C8-F9 62° | 5.70
- 4: O1-N2-C4-C5 -89°; N2-C4-C5-C6 0°; C5-C6-C7-C8 -1°; C6-C7-C8-F9 -180° | 9.40

**O=[N+]([O-])C/C=C\CC(F)(F)F**

- 1: O1-N2-C4-C5 87°; N2-C4-C5-C6 96°; C5-C6-C7-C8 99°; C6-C7-C8-F9 -65° | 0.00
- 2: O1-N2-C4-C5 -113°; N2-C4-C5-C6 115°; C5-C6-C7-C8 -130°; C6-C7-C8-F9 61° | 4.51
- 3: O1-N2-C4-C5 -52°; N2-C4-C5-C6 -148°; C5-C6-C7-C8 -3°; C6-C7-C8-F9 -173° | 19.10